Reaction enthalpies from bond strengths (calculated, gas phase, 298.15 K, bond dissociation enthalpies in kJ/mol, from a machine-learned potential, ±2 kJ/mol):

N#CC(O)C(O)C=O + C → CO + N#CCC(O)C=O: ΔH 21 kJ/mol
  broken: O-C in N#CC(O)C(O)C=O 360, C-H in C 438
  formed: O-C in CO 384, C-H in N#CCC(O)C=O 393

CSCC(C)(C)N + F → CC(C)(N)CF + CS: ΔH 41 kJ/mol
  broken: C-S in CSCC(C)(C)N 307, F-H in F 570
  formed: C-F in CC(C)(N)CF 476, S-H in CS 360